## Calculated reaction enthalpies from bond strengths (isolated molecules, 298.15 K, bond dissociation enthalpies in kcal/mol, from a machine-learned potential, ±0.6 kcal/mol)

[N-]=[N+]=CC(=O)Cc1ccc(F)cc1 + ammonia (N) → [N-]=[N+]=CN + O=CCc1ccc(F)cc1
Broken: C-C in [N-]=[N+]=CC(=O)Cc1ccc(F)cc1 89.4, N-H in ammonia (N) 107.2
Formed: C-N in [N-]=[N+]=CN 80.7, C-H in O=CCc1ccc(F)cc1 89.4
ΔH = 196.6 - 170.1 = 26.5 kcal/mol

OC1CCCNCCC1 + chlorine (ClCl) → hydrogen chloride (Cl) + OC1CCCNC(Cl)CC1
Broken: H-C in OC1CCCNCCC1 92.0, Cl-Cl in chlorine (ClCl) 57.8
Formed: H-Cl in hydrogen chloride (Cl) 103.0, C-Cl in OC1CCCNC(Cl)CC1 79.3
ΔH = 149.8 - 182.3 = -32.5 kcal/mol

CC(O)(c1nncc(N)c1S(=O)(=O)c1ncsn1)C(F)F + hydrogen chloride (Cl) → Nc1cnnc(C(O)(CCl)C(F)F)c1S(=O)(=O)c1ncsn1 + hydrogen ([H][H])
Broken: C-H in CC(O)(c1nncc(N)c1S(=O)(=O)c1ncsn1)C(F)F 103.5, Cl-H in hydrogen chloride (Cl) 103.0
Formed: C-Cl in Nc1cnnc(C(O)(CCl)C(F)F)c1S(=O)(=O)c1ncsn1 84.5, H-H in hydrogen ([H][H]) 104.1
ΔH = 206.5 - 188.6 = 17.9 kcal/mol

CC(C)c1ncc(C=O)cn1 + chloromethane (CCl) → methane (C) + CC(C)(Cl)c1ncc(C=O)cn1
Broken: H-C in CC(C)c1ncc(C=O)cn1 84.2, C-Cl in chloromethane (CCl) 83.6
Formed: H-C in methane (C) 104.7, C-Cl in CC(C)(Cl)c1ncc(C=O)cn1 68.5
ΔH = 167.8 - 173.2 = -5.4 kcal/mol